Calculated bonds broken and formed (gas phase, 298.15 K, bond dissociation enthalpies in kJ/mol, from a machine-learned potential, ±2 kJ/mol)

C#CCCCC(C)C + F -> CC(C)F + C#CCCC; broken C-C in C#CCCCC(C)C 365.4, F-H in F 570.3; formed C-F in CC(C)F 482.4, C-H in C#CCCC 425.1; ΔH 935.7 - 907.5 = 28.2 kJ/mol